Calculated conformers (isolated molecules, atoms numbered as in the SMILES, hydrogens last, machine-learned potential, ±0.4 kJ/mol)

O/N=C\[C@@H]1CCSCS1:

| conformer | shape | energy above the lowest (kJ/mol) |
| --- | --- | --- |
| 1 | H10-O1-N2-C3 -178°; N2-C3-C4-C5 -83°; C3 on C4 equatorial | 0.00 |
| 2 | H10-O1-N2-C3 -178°; N2-C3-C4-C5 -78°; C3 on C4 axial | 1.11 |
| 3 | H10-O1-N2-C3 178°; N2-C3-C4-C5 52°; C3 on C4 equatorial | 12.08 |
| 4 | H10-O1-N2-C3 -178°; N2-C3-C4-C5 -85° | 17.77 |

O=C(CC(F)(F)F)/N=C/Oc1ccccc1:

| conformer | shape | energy above the lowest (kJ/mol) |
| --- | --- | --- |
| 1 | O1-C2-C3-C4 -117°; C2-C3-C4-F5 171°; O1-C2-N8-C9 41°; N8-C9-O10-C11 1°; C9-O10-C11-C12 -72° | 0.00 |
| 2 | O1-C2-C3-C4 118°; C2-C3-C4-F5 -170°; O1-C2-N8-C9 -46°; N8-C9-O10-C11 -3°; C9-O10-C11-C12 93° | 0.24 |
| 3 | O1-C2-C3-C4 6°; C2-C3-C4-F5 178°; O1-C2-N8-C9 -36°; N8-C9-O10-C11 -4°; C9-O10-C11-C12 103° | 0.83 |
| 4 | O1-C2-C3-C4 1°; C2-C3-C4-F5 61°; O1-C2-N8-C9 -3°; N8-C9-O10-C11 0°; C9-O10-C11-C12 -83° | 2.71 |
| 5 | O1-C2-C3-C4 117°; C2-C3-C4-F5 -166°; O1-C2-N8-C9 32°; N8-C9-O10-C11 4°; C9-O10-C11-C12 65° | 4.12 |

O=C(CC(F)(F)F)/N=C\Oc1ccccc1:

| conformer | shape | energy above the lowest (kJ/mol) |
| --- | --- | --- |
| 1 | O1-C2-C3-C4 -110°; C2-C3-C4-F5 176°; O1-C2-N8-C9 82°; N8-C9-O10-C11 165°; C9-O10-C11-C12 133° | 0.00 |
| 2 | O1-C2-C3-C4 110°; C2-C3-C4-F5 -176°; O1-C2-N8-C9 -80°; N8-C9-O10-C11 176°; C9-O10-C11-C12 131° | 0.58 |
| 3 | O1-C2-C3-C4 147°; C2-C3-C4-F5 -52°; O1-C2-N8-C9 107°; N8-C9-O10-C11 166°; C9-O10-C11-C12 135° | 2.24 |
| 4 | O1-C2-C3-C4 146°; C2-C3-C4-F5 69°; O1-C2-N8-C9 104°; N8-C9-O10-C11 -173°; C9-O10-C11-C12 -129° | 4.20 |
| 5 | O1-C2-C3-C4 -7°; C2-C3-C4-F5 -59°; O1-C2-N8-C9 66°; N8-C9-O10-C11 12°; C9-O10-C11-C12 73° | 4.52 |

C[C@@H]1C[C@@H]1CCl:

| conformer | shape | energy above the lowest (kJ/mol) |
| --- | --- | --- |
| 1 | C3-C4-C5-Cl6 -151° | 0.00 |
| 2 | C3-C4-C5-Cl6 81° | 2.91 |